A distorted molecule: computed positions (Å) and forces (eV/Å, ±0.009); atoms in the order of the SMILES, hydrogens last

C[C@H](N=[N+]=[N-])c1cccs1

Energy above the relaxed shape: 3.145 eV

Positions:
C1 -0.493 1.390 1.844
C2 0.474 0.881 0.791
N3 0.850 2.065 -0.032
N4 1.547 1.785 -1.012
N5 2.178 1.632 -1.942
C6 -0.080 -0.231 -0.042
C7 0.456 -1.477 -0.219
C8 -0.315 -2.294 -1.093
C9 -1.190 -1.531 -1.364
S10 -1.524 -0.046 -0.961
H11 -0.032 2.191 2.418
H12 -0.773 0.580 2.513
H13 -1.394 1.779 1.370
H14 1.377 0.500 1.278
H15 1.369 -1.794 0.263
H16 -0.061 -3.307 -1.358
H17 -2.162 -2.011 -2.250

Forces:
C1 0.016 0.012 -0.041
C2 0.169 -0.159 0.112
N3 0.003 0.016 -0.072
N4 -0.039 0.017 0.070
N5 0.019 -0.011 -0.020
C6 1.274 0.914 1.256
C7 1.760 0.548 1.427
C8 9.498 -6.073 3.918
C9 -15.369 -0.356 -10.746
S10 0.259 3.251 1.584
H11 -0.013 0.009 0.002
H12 0.000 -0.011 0.004
H13 0.001 0.003 0.009
H14 0.003 0.043 0.024
H15 0.094 0.144 0.119
H16 -0.345 0.180 -0.160
H17 2.672 1.473 2.516